Electron affinities of radicals (computed, isolated molecules, 298.15 K, machine-learned potential, ±0.02 eV)

radical: anion, electron affinity (eV)
- CS(=O)(=O)C1CC(N)C[CH]C1=O: CS(=O)(=O)C1CC(N)C[CH-]C1=O, 2.320
- CS(=O)(=O)C1CC(c2ccccc2)C[CH]C1=O: CS(=O)(=O)C1CC(c2ccccc2)C[CH-]C1=O, 2.396
- CS(=O)(=O)C1CC(S)C[CH]C1=O: CS(=O)(=O)C1CC(S)C[CH-]C1=O, 2.513
- [CH2]S(=O)(=O)C1CC(N)CCC1=O: [CH2-]S(=O)(=O)C1CC(N)CCC1=O, 2.552
- [CH2]S(=O)(=O)C1CC(c2ccccc2)CCC1=O: [CH2-]S(=O)(=O)C1CC(c2ccccc2)CCC1=O, 2.614
- [CH2]S(=O)(=O)C1CC(S)CCC1=O: [CH2-]S(=O)(=O)C1CC(S)CCC1=O, 2.698
- CS(=O)(=O)C1CC([S])CCC1=O: CS(=O)(=O)C1CC([S-])CCC1=O, 2.814
- CS(=O)(=O)[C]1CC(N)CCC1=O: CS(=O)(=O)[C-]1CC(N)CCC1=O, 2.947
- CS(=O)(=O)[C]1CC(c2ccccc2)CCC1=O: CS(=O)(=O)[C-]1CC(c2ccccc2)CCC1=O, 2.965
- CS(=O)(=O)[C]1CC(S)CCC1=O: CS(=O)(=O)[C-]1CC(S)CCC1=O, 3.096